# Conformers, computed (isolated molecules, atoms numbered as in the SMILES, hydrogens last, ±0.1 kcal/mol)

## C[Si](C)(C)[C@H]1CCC[C@@H]2CCCC[C@H]21

| conformer | shape | ΔE (kcal/mol) |
| --- | --- | --- |
| 1 | C1-Si2-C5-C6 -88°; Si2 on C5 axial; C10 on C9 equatorial; C13 on C14 equatorial; C8 on C9 equatorial; C5 on C14 equatorial | 0.00 |
| 2 | C1-Si2-C5-C6 60° | 6.02 |
| 3 | C1-Si2-C5-C6 25° | 7.25 |

## C[Si](C)(C)[C@H]1CCC[C@@H]2CCCC[C@@H]21

| conformer | shape | ΔE (kcal/mol) |
| --- | --- | --- |
| 1 | C1-Si2-C5-C6 172° | 0.00 |
| 2 | C1-Si2-C5-C6 -73° | 1.25 |
| 3 | C1-Si2-C5-C6 39° | 1.70 |
| 4 | C1-Si2-C5-C6 68° | 1.86 |
| 5 | C1-Si2-C5-C6 160° | 3.63 |